# Conformers of CC(=O)[C@H](Sc1nnco1)[C@@H]1CCCC[C@@H](CCO)C1 (calculated, gas phase, atoms numbered as in the SMILES, hydrogens last, from a machine-learned potential, ±0.1 kcal/mol)

| conformer | shape | ΔE (kcal/mol) |
| --- | --- | --- |
| 1 | C1-C2-C4-S5 -146°; C2-C4-S5-C6 161°; C4-S5-C6-N7 -5°; C2-C4-C11-C12 56°; C15-C16-C17-C18 74°; hydrogen bond O19-H···N7 1.90 Å | 0.00 |
| 2 | C1-C2-C4-S5 -58°; C2-C4-S5-C6 98°; C4-S5-C6-N7 -1°; C2-C4-C11-C12 -163°; C15-C16-C17-C18 -167° | 3.29 |
| 3 | C1-C2-C4-S5 -3°; C2-C4-S5-C6 71°; C4-S5-C6-N7 -159°; C2-C4-C11-C12 -170°; C15-C16-C17-C18 -166°; hydrogen bond O19-H···O3 2.21 Å | 4.82 |
| 4 | C1-C2-C4-S5 -46°; C2-C4-S5-C6 -57°; C4-S5-C6-N7 59°; C2-C4-C11-C12 -164°; C15-C16-C17-C18 -55° | 5.56 |
| 5 | C1-C2-C4-S5 1°; C2-C4-S5-C6 77°; C4-S5-C6-N7 -5°; C2-C4-C11-C12 -167°; C15-C16-C17-C18 -62° | 5.88 |